Reaction thermochemistry, calculated (isolated molecules, 298.15 K, machine-learned potential, ±3 kJ/mol)

| reaction | type | ΔH (kJ/mol) | ΔG (kJ/mol) |
| --- | --- | --- | --- |
| CC(=O)Nc1cncc(Br)c1 + water (O) → acetic acid (CC(=O)O) + Nc1cncc(Br)c1 | hydrolysis of the C(=O)-N bond | 5 | -1 |
| CC(=O)Nc1cncc(C(=O)O)c1 + methane (C) → ethane (CC) + O=CNc1cncc(C(=O)O)c1 | exchange of groups with methane | 38 | 37 |
| CC(=O)Nc1cncc(C(C)(C)C)c1 + chlorine (ClCl) → CC(=O)Nc1cncc(C(C)(C)C)c1Cl + hydrogen chloride (Cl) | chlorination of the aromatic ring | -105 | -101 |
| CC(=O)Nc1cncc(C(C)=O)c1 + methylamine (CN) → CN=C(C)c1cncc(NC(C)=O)c1 + water (O) | imine formation with methylamine | -2 | 4 |